Enthalpies of homolysis, calculated (isolated molecules, 298.15 K, from a machine-learned potential, ±2 kJ/mol):

**CCOC(=O)NCC#N**

bond,radicals formed,enthalpy of homolysis (kJ/mol)
C-H,CCOC(=O)N[CH]C#N + [H],354.1
C-N,CCOC([NH])=O + [CH2]C#N,356.9
C-C,[CH3] + [CH2]OC(=O)NCC#N,380.3
C-O,[CH2]C + N#CCNC([O])=O,384.2
C-H,C[CH]OC(=O)NCC#N + [H],411.2
C-O,CC[O] + N#CCN[C]=O,422.8
C-N,CCO[C]=O + N#CC[NH],423.6
C-H,[CH2]COC(=O)NCC#N + [H],430.7
N-H,CCOC(=O)[N]CC#N + [H],456.6
C-C,[CH2]NC(=O)OCC + [C]#N,462.2

**CCC1CC(N)C(=O)O1**

bond,radicals formed,enthalpy of homolysis (kJ/mol)
C-H,CCC1C[C](N)C(=O)O1 + [H],339.7
C-N,CCC1C[CH]C(=O)O1 + [NH2],342.2
C-C,[CH2]C + NC1C[CH]OC1=O,375.2
C-C,[CH3] + [CH2]C1CC(N)C(=O)O1,381.9
C-H,CC[C]1CC(N)C(=O)O1 + [H],403.8
C-H,C[CH]C1CC(N)C(=O)O1 + [H],417.8
C-H,CCC1[CH]C(N)C(=O)O1 + [H],420.5
N-H,CCC1CC([NH])C(=O)O1 + [H],422.1
C-H,[CH2]CC1CC(N)C(=O)O1 + [H],426.4